Bond lengths and angles, calculated (gas phase, atoms numbered as in the SMILES, hydrogens last)

CP(C)[C@@H]1CC[C@](O)(F)[C@@H](S)[C@@H]2NC[C@@]21C(F)(F)F:

bond: length (Å)
- C1-P2: 1.840
- P2-C3: 1.838
- P2-C4: 1.868
- C4-C5: 1.539
- C5-C6: 1.522
- C6-C7: 1.510
- C7-O8: 1.374
- C7-F9: 1.404
- C7-C10: 1.530
- C10-S11: 1.831
- C10-C12: 1.530
- C12-N13: 1.480
- N13-C14: 1.473
- C14-C15: 1.552
- C15-C16: 1.526
- C16-F17: 1.330
- C16-F18: 1.341
- C16-F19: 1.345
- C15-C4: 1.541
- C15-C12: 1.564

angle: value (degrees)
- C1-P2-C3: 97.4
- C1-P2-C4: 99.0
- C3-P2-C4: 98.8
- P2-C4-C5: 112.3
- P2-C4-C15: 113.3
- C5-C4-C15: 113.0
- C4-C5-C6: 116.3
- C5-C6-C7: 115.8
- C6-C7-O8: 109.3
- C6-C7-F9: 104.9
- C6-C7-C10: 115.0
- O8-C7-F9: 108.6
- O8-C7-C10: 112.7
- F9-C7-C10: 105.9

COc1ccc([C@@H](Br)CCC2CCC2)cc1:

bond: length (Å)
- C1-O2: 1.414
- O2-C3: 1.358
- C3:C4: 1.390
- C4:C5: 1.396
- C5:C6: 1.387
- C6-C7: 1.495
- C7-Br8: 1.978
- C7-C9: 1.519
- C9-C10: 1.526
- C10-C11: 1.512
- C11-C12: 1.548
- C12-C13: 1.544
- C13-C14: 1.544
- C6:C15: 1.400
- C15:C16: 1.380
- C16:C3: 1.399
- C14-C11: 1.545

angle: value (degrees)
- C1-O2-C3: 116.8
- O2-C3-C4: 124.6
- O2-C3-C16: 115.6
- C4-C3-C16: 119.8
- C3-C4-C5: 119.3
- C4-C5-C6: 121.6
- C5-C6-C7: 120.3
- C5-C6-C15: 118.3
- C7-C6-C15: 121.4
- C6-C7-Br8: 109.5
- C6-C7-C9: 114.7
- Br8-C7-C9: 108.5
- C7-C9-C10: 111.8
- C9-C10-C11: 111.6

C=CC[C@@H]1CCC=C1C(C)C:

bond: length (Å)
- C1=C2: 1.332
- C2-C3: 1.496
- C3-C4: 1.530
- C4-C5: 1.538
- C5-C6: 1.536
- C6-C7: 1.505
- C7=C8: 1.338
- C8-C9: 1.501
- C9-C10: 1.522
- C9-C11: 1.531
- C8-C4: 1.518

angle: value (degrees)
- C1-C2-C3: 124.7
- C2-C3-C4: 112.1
- C3-C4-C5: 113.1
- C3-C4-C8: 114.2
- C5-C4-C8: 102.8
- C4-C5-C6: 105.4
- C5-C6-C7: 102.5
- C6-C7-C8: 112.3
- C7-C8-C9: 127.4
- C7-C8-C4: 110.7
- C9-C8-C4: 121.8
- C8-C9-C10: 112.8
- C8-C9-C11: 110.3
- C10-C9-C11: 110.3

FC(F)(F)[C@@H]1C[C@H]2CC[C@@H]3OCC[C@]23N1:

bond: length (Å)
- F1-C2: 1.338
- C2-F3: 1.343
- C2-F4: 1.340
- C2-C5: 1.520
- C5-C6: 1.525
- C6-C7: 1.535
- C7-C8: 1.532
- C8-C9: 1.530
- C9-C10: 1.514
- C10-O11: 1.419
- O11-C12: 1.420
- C12-C13: 1.527
- C13-C14: 1.544
- C14-N15: 1.467
- N15-C5: 1.446
- C14-C7: 1.553
- C14-C10: 1.549

angle: value (degrees)
- F1-C2-F3: 107.2
- F1-C2-F4: 107.3
- F1-C2-C5: 111.3
- F3-C2-F4: 106.7
- F3-C2-C5: 110.8
- F4-C2-C5: 113.2
- C2-C5-C6: 112.4
- C2-C5-N15: 113.7
- C6-C5-N15: 102.7
- C5-C6-C7: 104.4
- C6-C7-C8: 114.2
- C6-C7-C14: 104.6
- C8-C7-C14: 105.8
- C7-C8-C9: 104.0

CC(=O)N/C=C\[C@@H](N)O:

bond: length (Å)
- C1-C2: 1.507
- C2=O3: 1.216
- C2-N4: 1.370
- N4-C5: 1.387
- C5=C6: 1.339
- C6-C7: 1.500
- C7-N8: 1.452
- C7-O9: 1.420

angle: value (degrees)
- C1-C2-O3: 122.3
- C1-C2-N4: 114.9
- O3-C2-N4: 122.8
- C2-N4-C5: 121.9
- N4-C5-C6: 126.5
- C5-C6-C7: 129.2
- C6-C7-N8: 114.2
- C6-C7-O9: 109.8
- N8-C7-O9: 108.2

COC(=O)[C@@H]1CC(=O)OC1=O:

bond: length (Å)
- C1-O2: 1.437
- O2-C3: 1.329
- C3=O4: 1.203
- C3-C5: 1.514
- C5-C6: 1.517
- C6-C7: 1.507
- C7=O8: 1.186
- C7-O9: 1.389
- O9-C10: 1.374
- C10=O11: 1.187
- C10-C5: 1.527

angle: value (degrees)
- C1-O2-C3: 114.5
- O2-C3-O4: 125.1
- O2-C3-C5: 111.0
- O4-C3-C5: 123.8
- C3-C5-C6: 114.3
- C3-C5-C10: 109.6
- C6-C5-C10: 103.6
- C5-C6-C7: 104.5
- C6-C7-O8: 129.4
- C6-C7-O9: 109.3
- O8-C7-O9: 121.3
- C7-O9-C10: 111.3
- O9-C10-O11: 122.3
- O9-C10-C5: 109.3